**Bond strengths (computed, isolated molecules, 298.15 K, from a machine-learned potential, ±1.7 kJ/mol)**

OCC=CP:

| bond | radicals formed | bond dissociation enthalpy (kJ/mol) |
| --- | --- | --- |
| C-H | OC[C]=CP + hydrogen atom, [H] | 451 |
| O-H | [O]CC=CP + hydrogen atom, [H] | 440 |
| C-H | OCC=[C]P + hydrogen atom, [H] | 431 |
| C-C | [CH2]O + [CH]=CP | 401 |
| C-P | [CH]=CCO + [PH2] | 342 |
| C-H | O[CH]C=CP + hydrogen atom, [H] | 328 |
| C-O | hydroxyl radical, [OH] + [CH2]C=CP | 325 |
| P-H | OCC=C[PH] + hydrogen atom, [H] | 317 |

PC=CC1CO1:

| bond | radicals formed | bond dissociation enthalpy (kJ/mol) |
| --- | --- | --- |
| C-H | PC=[C]C1CO1 + hydrogen atom, [H] | 450 |
| C-C | [CH]=CP + [CH]1CO1 | 444 |
| C-H | P[C]=CC1CO1 + hydrogen atom, [H] | 433 |
| C-H | PC=CC1[CH]O1 + hydrogen atom, [H] | 432 |
| C-H | PC=C[C]1CO1 + hydrogen atom, [H] | 385 |
| C-P | [PH2] + [CH]=CC1CO1 | 346 |
| P-H | [PH]C=CC1CO1 + hydrogen atom, [H] | 318 |

PC=CCCl:

| bond | radicals formed | bond dissociation enthalpy (kJ/mol) |
| --- | --- | --- |
| C-H | PC=[C]CCl + hydrogen atom, [H] | 449 |
| C-H | P[C]=CCCl + hydrogen atom, [H] | 433 |
| C-C | [CH]=CP + [CH2]Cl | 407 |
| C-H | PC=C[CH]Cl + hydrogen atom, [H] | 345 |
| C-P | [PH2] + [CH]=CCCl | 343 |
| P-H | [PH]C=CCCl + hydrogen atom, [H] | 318 |
| C-Cl | [CH2]C=CP + chlorine atom, [Cl] | 284 |

PC=CCl:

| bond | radicals formed | bond dissociation enthalpy (kJ/mol) |
| --- | --- | --- |
| C-H | PC=[C]Cl + hydrogen atom, [H] | 450 |
| C-H | P[C]=CCl + hydrogen atom, [H] | 435 |
| C-Cl | [CH]=CP + chlorine atom, [Cl] | 393 |
| C-P | [PH2] + [CH]=CCl | 349 |
| P-H | [PH]C=CCl + hydrogen atom, [H] | 318 |